Conformers of CCc1ccc2cc(C(C)=O)oc2c1, calculated (isolated molecules, atoms numbered as in the SMILES, hydrogens last, machine-learned potential, ±0.004 eV):

conformer: shape, energy above the lowest (eV)
1: C1-C2-C3-C4 -79°; C7-C8-C9-C10 -178°, 0.000
2: C1-C2-C3-C4 87°; C7-C8-C9-C10 -180°, 0.001
3: C1-C2-C3-C4 87°; C7-C8-C9-C10 1°, 0.056